**Enthalpies of homolysis of O=CC1CC2CCCSC2CCO1 (computed, isolated molecules, 298.15 K, from a machine-learned potential, ±0.02 eV)**

bond,radicals formed,enthalpy of homolysis (eV)
C-C,[CH]=O + [CH]1CC2CCCSC2CCO1,3.396
C-H,O=[C]C1CC2CCCSC2CCO1 + [H],3.895
C-H,O=C[C]1CC2CCCSC2CCO1 + [H],3.538
C-H,O=CC1[CH]C2CCCSC2CCO1 + [H],4.211
C-H,O=CC1C[C]2CCCSC2CCO1 + [H],4.249
C-H,O=CC1CC2[CH]CCSC2CCO1 + [H],4.307
C-H,O=CC1CC2C[CH]CSC2CCO1 + [H],4.310
C-H,O=CC1CC2CC[CH]SC2CCO1 + [H],4.062
C-H,O=CC1CC2CCCS[C]2CCO1 + [H],4.017
C-H,O=CC1CC2CCCSC2[CH]CO1 + [H],4.216
C-H,O=CC1CC2CCCSC2C[CH]O1 + [H],4.067